Computed enthalpies of homolysis (gas phase, 298.15 K, ±2 kJ/mol)

OC1CCC(C2CCC2)CC1

bond: radicals formed, enthalpy of homolysis (kJ/mol)
O-H: [O]C1CCC(C2CCC2)CC1 + hydrogen atom ([H]), 441.8
C-H: OC1CCC(C2[CH]CC2)CC1 + hydrogen atom ([H]), 420.8
C-H: OC1CCC(C2C[CH]C2)CC1 + hydrogen atom ([H]), 418.5
C-H: OC1[CH]CC(C2CCC2)CC1 + hydrogen atom ([H]), 417.1
C-H: OC1C[CH]C(C2CCC2)CC1 + hydrogen atom ([H]), 415.2
C-H: OC1CCC([C]2CCC2)CC1 + hydrogen atom ([H]), 414.3
C-H: OC1CC[C](C2CCC2)CC1 + hydrogen atom ([H]), 409.1
C-O: hydroxyl radical ([OH]) + [CH]1CCC(C2CCC2)CC1, 401.8
C-H: O[C]1CCC(C2CCC2)CC1 + hydrogen atom ([H]), 394.1
C-C: OC1CC[CH]CC1 + [CH]1CCC1, 378.7

OC1CCC(Cc2ccccc2)CC1

C-H: OC1CCC(Cc2cc[c]cc2)CC1 + hydrogen atom ([H]), 472.3
C-H: OC1CCC(Cc2c[c]ccc2)CC1 + hydrogen atom ([H]), 470.5
C-H: OC1CCC(Cc2[c]cccc2)CC1 + hydrogen atom ([H]), 470.3
O-H: [O]C1CCC(Cc2ccccc2)CC1 + hydrogen atom ([H]), 442.1
C-C: [CH2]C1CCC(O)CC1 + phenyl radical ([c]1ccccc1), 432.6
C-H: OC1[CH]CC(Cc2ccccc2)CC1 + hydrogen atom ([H]), 417.8
C-H: OC1C[CH]C(Cc2ccccc2)CC1 + hydrogen atom ([H]), 415.5
C-H: OC1CC[C](Cc2ccccc2)CC1 + hydrogen atom ([H]), 410.3
C-O: hydroxyl radical ([OH]) + [CH]1CCC(Cc2ccccc2)CC1, 401.8
C-H: O[C]1CCC(Cc2ccccc2)CC1 + hydrogen atom ([H]), 394.0
C-H: OC1CCC([CH]c2ccccc2)CC1 + hydrogen atom ([H]), 370.2
C-C: OC1CC[CH]CC1 + benzyl radical ([CH2]c1ccccc1), 324.5

OC1CCC(c2cccs2)CC1

C-H: OC1CCC(c2cc[c]s2)CC1 + hydrogen atom ([H]), 491.5
C-H: OC1CCC(c2[c]ccs2)CC1 + hydrogen atom ([H]), 482.3
C-H: OC1CCC(c2c[c]cs2)CC1 + hydrogen atom ([H]), 482.2
C-C: OC1CC[CH]CC1 + [c]1cccs1, 451.1
O-H: [O]C1CCC(c2cccs2)CC1 + hydrogen atom ([H]), 442.9
C-H: OC1[CH]CC(c2cccs2)CC1 + hydrogen atom ([H]), 417.6
C-H: OC1C[CH]C(c2cccs2)CC1 + hydrogen atom ([H]), 416.2
C-O: hydroxyl radical ([OH]) + [CH]1CCC(c2cccs2)CC1, 401.8
C-H: O[C]1CCC(c2cccs2)CC1 + hydrogen atom ([H]), 394.3
C-H: OC1CC[C](c2cccs2)CC1 + hydrogen atom ([H]), 351.9

cyclohexanol (OC1CCCCC1)

O-H: [O]C1CCCCC1 + hydrogen atom ([H]), 442.1
C-H: OC1[CH]CCCC1 + hydrogen atom ([H]), 417.3
C-H: OC1CC[CH]CC1 + hydrogen atom ([H]), 415.1
C-H: OC1C[CH]CCC1 + hydrogen atom ([H]), 414.0
C-O: hydroxyl radical ([OH]) + [CH]1CCCCC1, 401.9
C-H: O[C]1CCCCC1 + hydrogen atom ([H]), 393.8